Calculated conformers (isolated molecules, atoms numbered as in the SMILES, hydrogens last, machine-learned potential, ±0.4 kJ/mol)

N#CN1CC[C@H]2CNCC[C@@H]2[C@@H](C(F)F)CC1:

{"conformer": "1", "shape": "C11-C12-C13-F14 -172°; C5 on C6 equatorial; C12 on C11 equatorial", "relative_energy_kj_per_mol": 0.0}
{"conformer": "2", "shape": "C11-C12-C13-F14 75°; C5 on C6 equatorial; C12 on C11 equatorial", "relative_energy_kj_per_mol": 1.4}
{"conformer": "3", "shape": "C11-C12-C13-F14 65°", "relative_energy_kj_per_mol": 2.8}
{"conformer": "4", "shape": "C11-C12-C13-F14 63°", "relative_energy_kj_per_mol": 6.8}
{"conformer": "5", "shape": "C11-C12-C13-F14 -69°", "relative_energy_kj_per_mol": 9.1}

N#CN1CC[C@H]2N[C@H](NCn3ncnc3CN)O[C@]21F:

{"conformer": "1", "shape": "N7-C8-N9-C10 179°; C8-N9-C10-N11 -67°; N9-C10-N11-N12 93°; N14-C15-C16-N17 -111°; C15-C16-N17-H34 68°", "relative_energy_kj_per_mol": 0.0}
{"conformer": "2", "shape": "N7-C8-N9-C10 66°; C8-N9-C10-N11 55°; N9-C10-N11-N12 61°; N14-C15-C16-N17 116°; C15-C16-N17-H34 178°", "relative_energy_kj_per_mol": 5.1}
{"conformer": "3", "shape": "N7-C8-N9-C10 62°; C8-N9-C10-N11 -92°; N9-C10-N11-N12 104°; N14-C15-C16-N17 -87°; C15-C16-N17-H34 -57°; hydrogen bond N7-H···N12 2.17 Å", "relative_energy_kj_per_mol": 9.5}
{"conformer": "4", "shape": "N7-C8-N9-C10 158°; C8-N9-C10-N11 49°; N9-C10-N11-N12 -97°; N14-C15-C16-N17 66°; C15-C16-N17-H34 -68°", "relative_energy_kj_per_mol": 11.2}
{"conformer": "5", "shape": "N7-C8-N9-C10 173°; C8-N9-C10-N11 -84°; N9-C10-N11-N12 96°; N14-C15-C16-N17 120°; C15-C16-N17-H34 -66°", "relative_energy_kj_per_mol": 17.5}

N#CN1CC[C@H]2N[C@@H](NCn3ncnc3CN)O[C@]21F:

{"conformer": "1", "shape": "N7-C8-N9-C10 -82°; C8-N9-C10-N11 67°; N9-C10-N11-N12 -91°; N14-C15-C16-N17 116°; C15-C16-N17-H34 176°", "relative_energy_kj_per_mol": 0.0}
{"conformer": "2", "shape": "N7-C8-N9-C10 -176°; C8-N9-C10-N11 67°; N9-C10-N11-N12 -95°; N14-C15-C16-N17 111°; C15-C16-N17-H34 176°; hydrogen bond N9-H···N17 2.23 Å", "relative_energy_kj_per_mol": 8.3}
{"conformer": "3", "shape": "N7-C8-N9-C10 175°; C8-N9-C10-N11 176°; N9-C10-N11-N12 -91°; N14-C15-C16-N17 -124°; C15-C16-N17-H34 -158°", "relative_energy_kj_per_mol": 8.5}
{"conformer": "4", "shape": "N7-C8-N9-C10 175°; C8-N9-C10-N11 66°; N9-C10-N11-N12 73°; N14-C15-C16-N17 117°; C15-C16-N17-H34 -70°", "relative_energy_kj_per_mol": 10.7}

N#CN1CC[C@H]2N[C@@H](NCn3ncnc3CN)O[C@@]21F:

{"conformer": "1", "shape": "N7-C8-N9-C10 174°; C8-N9-C10-N11 55°; N9-C10-N11-N12 61°; N14-C15-C16-N17 121°; C15-C16-N17-H34 -69°", "relative_energy_kj_per_mol": 0.0}
{"conformer": "2", "shape": "N7-C8-N9-C10 -167°; C8-N9-C10-N11 -76°; N9-C10-N11-N12 -73°; N14-C15-C16-N17 -14°; C15-C16-N17-H34 -60°", "relative_energy_kj_per_mol": 1.7}
{"conformer": "3", "shape": "N7-C8-N9-C10 173°; C8-N9-C10-N11 53°; N9-C10-N11-N12 50°; N14-C15-C16-N17 -153°; C15-C16-N17-H34 63°", "relative_energy_kj_per_mol": 6.3}
{"conformer": "4", "shape": "N7-C8-N9-C10 80°; C8-N9-C10-N11 -77°; N9-C10-N11-N12 -35°; N14-C15-C16-N17 -116°; C15-C16-N17-H34 -173°", "relative_energy_kj_per_mol": 6.9}
{"conformer": "5", "shape": "N7-C8-N9-C10 -85°; C8-N9-C10-N11 61°; N9-C10-N11-N12 -88°; N14-C15-C16-N17 -18°; C15-C16-N17-H34 -61°", "relative_energy_kj_per_mol": 13.3}

N#CN1CC[C@H]2O[C@H](C(=O)O)SC[C@@H]21:

{"conformer": "1", "shape": "O7-C8-C9-O10 -37°; C8-C9-O11-H21 176°; C5 on C6 equatorial; C9 on C8 axial; N3 on C14 equatorial", "relative_energy_kj_per_mol": 0.0}
{"conformer": "2", "shape": "O7-C8-C9-O10 19°; C8-C9-O11-H21 12°; C5 on C6 equatorial; C9 on C8 axial; N3 on C14 equatorial", "relative_energy_kj_per_mol": 8.5}
{"conformer": "3", "shape": "O7-C8-C9-O10 -148°; C8-C9-O11-H21 -6°; C5 on C6 equatorial; C9 on C8 axial; N3 on C14 equatorial; hydrogen bond O11-H···O7 2.08 Å", "relative_energy_kj_per_mol": 14.6}

N#CN1CCC[C@H](CO[C@H]2CC[C@H]3CC[C@H]3C2)C1:

{"conformer": "1", "shape": "C6-C7-C8-O9 -65°; C7-C8-O9-C10 165°; C8-O9-C10-C11 64°", "relative_energy_kj_per_mol": 0.0}
{"conformer": "2", "shape": "C6-C7-C8-O9 -180°; C7-C8-O9-C10 -169°; C8-O9-C10-C11 171°", "relative_energy_kj_per_mol": 0.4}
{"conformer": "3", "shape": "C6-C7-C8-O9 176°; C7-C8-O9-C10 167°; C8-O9-C10-C11 65°", "relative_energy_kj_per_mol": 0.7}
{"conformer": "4", "shape": "C6-C7-C8-O9 58°; C7-C8-O9-C10 179°; C8-O9-C10-C11 159°", "relative_energy_kj_per_mol": 5.3}
{"conformer": "5", "shape": "C6-C7-C8-O9 178°; C7-C8-O9-C10 -82°; C8-O9-C10-C11 134°", "relative_energy_kj_per_mol": 7.1}